Isomers of C10H19NO2S, computed (gas phase, 298.15 K, ±0.2 kcal/mol)

| isomer | enthalpy above the lowest of these (kcal/mol) |
| --- | --- |
| C=C[C@H](N/C=C\C(C)(C)C)S(C)(=O)=O | 1.1 |
| C=C[C@H](N/C=C/C(C)(C)C)S(C)(=O)=O | 0.0 |